Calculated bond dissociation enthalpy by substituent (gas phase, 298.15 K, machine-learned potential, ±0.03 eV)

| substituent | molecule | product | bond dissociation enthalpy (eV) |
| --- | --- | --- | --- |
| 4-chlorophenyl | OCCC(O)(O)Cc1ccc(Cl)cc1 | OCC[C](O)O + [CH2]c1ccc(Cl)cc1 | 3.314 |
| cyano | N#CCC(O)(O)CCO | [CH2]C#N + OCC[C](O)O | 3.520 |
| methoxy | COCC(O)(O)CCO | [CH2]OC + OCC[C](O)O | 3.652 |
| isopropyl | CC(C)CC(O)(O)CCO | [CH2]C(C)C + OCC[C](O)O | 3.700 |
| H | CC(O)(O)CCO | [CH3] + OCC[C](O)O | 3.824 |
| propargyl | C#CCCC(O)(O)CCO | C#CC[CH2] + OCC[C](O)O | 3.871 |

| substituent | molecule | product | bond dissociation enthalpy (eV) |
| --- | --- | --- | --- |
| dimethylamino | COC(=O)CNc1cccc(N(C)C)c1 | COC(=O)CNc1cc[c]c(N(C)C)c1 + [H] | 4.864 |
| tert-butyl | COC(=O)CNc1cccc(C(C)(C)C)c1 | COC(=O)CNc1cc[c]c(C(C)(C)C)c1 + [H] | 4.874 |
| acetyl | COC(=O)CNc1cccc(C(C)=O)c1 | COC(=O)CNc1cc[c]c(C(C)=O)c1 + [H] | 4.899 |
| methylthio | COC(=O)CNc1cccc(SC)c1 | COC(=O)CNc1cc[c]c(SC)c1 + [H] | 4.918 |
| methyl | COC(=O)CNc1cccc(C)c1 | COC(=O)CNc1cc[c]c(C)c1 + [H] | 4.924 |
| formyl | COC(=O)CNc1cccc(C=O)c1 | COC(=O)CNc1cc[c]c(C=O)c1 + [H] | 4.938 |
| acetamido | COC(=O)CNc1cccc(NC(C)=O)c1 | COC(=O)CNc1cc[c]c(NC(C)=O)c1 + [H] | 4.951 |
| trifluoromethyl | COC(=O)CNc1cccc(C(F)(F)F)c1 | COC(=O)CNc1cc[c]c(C(F)(F)F)c1 + [H] | 5.001 |

| substituent | molecule | product | bond dissociation enthalpy (eV) |
| --- | --- | --- | --- |
| dimethylamino | CN(C)C(NC(=O)c1ccccc1)N(C)C | CN(C)C(NC(=O)c1c[c]ccc1)N(C)C + [H] | 4.889 |
| carbamoyl | CN(C)C(NC(=O)c1ccccc1)C(N)=O | CN(C)C(NC(=O)c1c[c]ccc1)C(N)=O + [H] | 4.889 |
| formyl | CN(C)C(C=O)NC(=O)c1ccccc1 | CN(C)C(C=O)NC(=O)c1c[c]ccc1 + [H] | 4.892 |
| acetoxy | CC(=O)OC(NC(=O)c1ccccc1)N(C)C | CC(=O)OC(NC(=O)c1c[c]ccc1)N(C)C + [H] | 4.894 |
| acetyl | CC(=O)C(NC(=O)c1ccccc1)N(C)C | CC(=O)C(NC(=O)c1c[c]ccc1)N(C)C + [H] | 4.894 |
| bromo | CN(C)C(Br)NC(=O)c1ccccc1 | CN(C)C(Br)NC(=O)c1c[c]ccc1 + [H] | 4.901 |
| cyano | CN(C)C(C#N)NC(=O)c1ccccc1 | CN(C)C(C#N)NC(=O)c1c[c]ccc1 + [H] | 4.901 |
| nitro | CN(C)C(NC(=O)c1ccccc1)[N+](=O)[O-] | CN(C)C(NC(=O)c1c[c]ccc1)[N+](=O)[O-] + [H] | 4.901 |